**Enthalpies of isomers (calculated, gas phase, 298.15 K)**

C9H12O (±0.5 kcal/mol):

isomer	enthalpy above the lowest of these (kcal/mol)
C=C(C#CC)/C=C/COC	41.5
C#CC/C=C/[C@H](O)C(=C)C	37.5
C=C(C)[C@H](C=O)CC#CC	23.3
C=CCC(=C=O)CC(=C)C	15.6
C=CCC1=CCC[C@H]1C=O	0.0

C13H14N4O4S (±0.9 kcal/mol):

isomer	enthalpy above the lowest of these (kcal/mol)
CNc1ccccc1NCc1onnc1OC(=O)[C@]1(O)CS1	45.0
C=Cc1ncccc1Cc1nn(C(=O)OC)nc1S(C)(=O)=O	26.0
CS(=O)(=O)[C@H]1CCc2c(cccc2NC(=O)c2nnno2)C1	20.6
O=C(Oc1cccc(Nc2nnco2)c1)O[C@H]1CNCSC1	0.6
CC(=O)CC(C)(C)c1nnccc1Oc1nsc(C(=O)O)n1	0.0